Conformers of O=C(O)C/C(CCl)=N/O (calculated, gas phase, atoms numbered as in the SMILES, hydrogens last, from a machine-learned potential, ±0.004 eV)

conformer	shape	ΔE (eV)
1	O1-C2-O3-H10 0°; O1-C2-C4-C5 8°; C2-C4-C5-C6 57°; C4-C5-C6-Cl7 37°; C5-N8-O9-H15 178°	0.000
2	O1-C2-O3-H10 0°; O1-C2-C4-C5 3°; C2-C4-C5-C6 -65°; C4-C5-C6-Cl7 -61°; C5-N8-O9-H15 -179°	0.002
3	O1-C2-O3-H10 0°; O1-C2-C4-C5 -151°; C2-C4-C5-C6 -81°; C4-C5-C6-Cl7 -69°; C5-N8-O9-H15 -179°	0.074
4	O1-C2-O3-H10 4°; O1-C2-C4-C5 -95°; C2-C4-C5-C6 -58°; C4-C5-C6-Cl7 94°; C5-N8-O9-H15 -180°	0.122

15
O=C(O)C/C(CCl)=N/O conformer 1, 0.000 eV
O -0.8685 -1.9472 -0.2236
C -0.2028 -1.4219 -1.0763
O 0.2116 -2.0633 -2.1834
C 0.2616 0.0108 -1.0740
C -0.0343 0.7020 0.2190
C 0.4820 0.1640 1.5196
Cl 2.1191 -0.5268 1.3366
N -0.7668 1.7458 0.1291
O -1.0059 2.3324 1.3778
H -0.1338 -2.9630 -2.1237
H 1.3295 0.0197 -1.2894
H -0.2434 0.5371 -1.8828
H -0.1611 -0.6396 1.8663
H 0.5400 0.9475 2.2638
H -1.5272 3.1024 1.1412

15
O=C(O)C/C(CCl)=N/O conformer 2, 0.002 eV
O 0.0049 -2.1073 -0.5670
C -0.5001 -1.2433 -1.2343
O -1.1753 -1.4962 -2.3698
C -0.4782 0.2334 -0.9376
C 0.3157 0.5655 0.2865
C -0.1450 0.0823 1.6245
Cl -1.7633 0.7634 1.9872
N 1.3616 1.2730 0.0858
O 2.0499 1.5631 1.2665
H -1.1505 -2.4533 -2.4956
H -1.5121 0.5642 -0.8258
H -0.0603 0.7540 -1.7972
H -0.2499 -0.9975 1.6169
H 0.5235 0.4000 2.4123
H 2.7791 2.0989 0.9476

15
O=C(O)C/C(CCl)=N/O conformer 3, 0.074 eV
O 0.1778 -2.0741 2.3373
C 0.3478 -1.1718 1.5655
O 1.5743 -0.6934 1.2625
C -0.7607 -0.4293 0.8593
C -0.3896 0.1355 -0.4808
C 0.3501 1.4323 -0.5623
Cl -0.7304 2.7591 -0.0276
N -0.7743 -0.5481 -1.4907
O -0.4085 0.0367 -2.7053
H 2.2019 -1.2207 1.7732
H -1.5935 -1.1181 0.7581
H -1.0723 0.3821 1.5210
H 0.6570 1.6536 -1.5752
H 1.2019 1.4314 0.1084
H -0.7814 -0.5753 -3.3434

15
O=C(O)C/C(CCl)=N/O conformer 4, 0.122 eV
O -2.3773 -1.3500 -0.0702
C -1.8439 -0.2842 -0.1988
O -2.2388 0.8254 0.4610
C -0.6606 0.0007 -1.0942
C 0.6392 -0.0760 -0.3446
C 0.8759 0.7944 0.8487
Cl 0.4317 -0.0834 2.3447
N 1.4964 -0.9085 -0.8017
O 2.6700 -0.9072 -0.0478
H -2.9468 0.5520 1.0584
H -0.6476 -0.7377 -1.8892
H -0.7773 1.0003 -1.5144
H 0.2518 1.6807 0.8131
H 1.9233 1.0570 0.9357
H 3.2041 -1.5634 -0.5006